Geometry (computed, isolated molecules, Å, at the energy minimum)

20
C7H8O5
H -0.041 -2.622 0.744
H -3.041 2.580 -1.614
H 0.546 1.240 -2.129
C 1.814 -1.972 1.564
O -2.099 0.241 -1.335
O 1.055 -1.072 -1.188
C 0.456 -0.215 -0.586
O 2.580 -1.046 1.605
O -0.595 0.380 1.464
O 2.191 -3.254 1.687
H 3.149 -3.248 1.803
C -0.008 -0.478 0.851
C -1.992 2.625 -1.339
C 0.093 1.133 -1.144
H -1.890 3.084 -0.355
H 0.465 1.926 -0.494
H -1.438 3.241 -2.047
C 0.322 -1.839 1.407
C -1.418 1.240 -1.278
H -0.147 -1.945 2.383

Structure: CC(=O)CC(=O)C(=O)CC(=O)O

15
C5H6O4
C 0.774 -0.686 0.479
O -2.771 0.083 -1.695
O -2.326 0.606 0.863
H -3.301 0.133 -0.884
C -1.339 0.533 0.169
H 0.075 0.930 1.704
H 0.598 1.425 0.078
C 0.074 0.658 0.649
C 2.272 -0.663 0.437
H 2.585 -0.202 -0.500
H 2.661 -1.674 0.495
O -0.582 0.318 -2.098
C -1.509 0.291 -1.337
H 2.669 -0.054 1.250
O 0.121 -1.700 0.391

Structure: CC(=O)CC(=O)C(=O)O